## Geometry of C=Cc1ncsc1NC(=O)[C@@]1(C(F)F)[C@H](C[N+](=O)[O-])[C@H]1OC, C12H13F2N3O4S, calculated (isolated molecules, Å, at the energy minimum)

Rotational constants (GHz): 0.403, 0.160, 0.130

35
C=Cc1ncsc1NC(=O)[C@@]1(C(F)F)[C@H](C[N+](=O)[O-])[C@H]1OC C12H13F2N3O4S
C 1.434 -4.564 0.555
C 0.850 -3.426 0.165
C -0.410 -3.369 -0.562
N -1.077 -4.526 -0.901
C -2.172 -4.248 -1.538
S -2.507 -2.577 -1.799
C -1.041 -2.217 -0.969
N -0.577 -0.926 -0.741
C -1.196 0.193 -1.192
O -2.222 0.173 -1.850
C -0.562 1.510 -0.820
C -1.075 2.612 -1.721
F -2.227 3.121 -1.217
F -0.192 3.648 -1.778
C -0.378 1.808 0.667
C -0.712 3.149 1.258
N 0.214 3.337 2.419
O 1.286 3.878 2.194
O -0.138 2.880 3.495
C 0.813 1.647 -0.219
O 1.617 0.521 -0.091
C 2.539 0.678 0.987
H 0.976 -5.518 0.337
H 2.370 -4.549 1.092
H 1.332 -2.482 0.396
H -2.855 -5.001 -1.900
H 0.348 -0.808 -0.348
H -1.268 2.261 -2.730
H -0.600 0.962 1.305
H -1.723 3.186 1.649
H -0.522 3.968 0.574
H 1.348 2.551 -0.485
H 3.163 1.557 0.826
H 2.009 0.783 1.936
H 3.156 -0.215 1.003